# Electron affinities of radicals, calculated (isolated molecules, 298.15 K, ±0.5 kcal/mol)

radical: anion; electron affinity (kcal/mol)
[N-]=[N+]=CC=CC[NH]: [N-]=[N+]=CC=CC[NH-]; 24.5
CC(=O)[N]c1cocc1C(=O)O: CC(=O)[N-]c1cocc1C(=O)O; 74.0
CC(=O)Nc1cocc1C([O])=O: CC(=O)Nc1cocc1C(=O)[O-]; 97.9